Computed positions (pm), molecules relaxed and distorted. Atoms in the order of the SMILES, hydrogens last

C=CC/C=C\C=C/C(=O)O

Relaxed:
atom x y z
C1 127.3 -289.9 -5.5
C2 211.8 -205.2 53.0
C3 173.7 -73.7 115.6
C4 26.4 -56.2 134.1
C5 -56.2 23.0 63.4
C6 -13.2 105.1 -48.1
C7 -89.1 188.7 -121.5
C8 -232.7 213.5 -100.6
O9 -305.2 163.7 -17.9
O10 -278.4 304.4 -189.9
H11 162.7 -382.2 -49.2
H12 21.4 -269.0 -11.8
H13 317.3 -229.8 56.2
H14 216.7 7.4 56.6
H15 221.8 -67.3 213.6
H16 -17.8 -116.0 213.0
H17 -161.0 26.2 89.1
H18 90.9 98.0 -76.9
H19 -44.2 243.8 -202.8
H20 -372.2 315.7 -170.2

1016 zJ higher:
atom x y z
C1 143.1 -289.4 -6.2
C2 209.6 -203.8 66.9
C3 172.8 -51.4 126.9
C4 40.1 -62.9 123.9
C5 -41.6 36.0 55.5
C6 -18.5 107.6 -43.2
C7 -107.4 203.0 -111.3
C8 -232.2 216.4 -82.9
O9 -307.1 164.2 -7.2
O10 -267.5 310.5 -181.5
H11 150.7 -374.4 -58.1
H12 18.5 -262.0 -28.2
H13 321.9 -226.9 68.6
H14 227.4 0.1 49.8
H15 237.3 -52.2 214.9
H16 4.0 -122.7 211.5
H17 -158.6 29.6 85.3
H18 91.6 96.2 -47.1
H19 -40.3 242.4 -195.3
H20 -360.4 305.4 -162.7

C/C(O)=C/C(=O)Cc1ccc(C)cc1

Relaxed:
atom x y z
C1 135.1 51.8 -398.2
C2 144.5 -53.9 -293.9
O3 144.3 -177.1 -343.0
C4 152.9 -28.7 -160.4
C5 162.3 -137.0 -65.4
O6 162.4 -255.8 -100.6
C7 169.8 -101.9 81.6
C8 41.7 -37.0 127.7
C9 38.2 95.7 169.2
C10 -81.3 154.6 209.5
C11 -200.5 82.5 208.9
C12 -330.1 146.9 249.3
C13 -196.5 -50.7 167.3
C14 -77.5 -109.7 127.2
H15 45.8 35.5 -458.5
H16 221.2 45.4 -464.5
H17 131.1 150.6 -353.3
H18 151.2 -237.6 -264.7
H19 150.9 73.2 -125.3
H20 253.3 -33.5 97.4
H21 189.2 -194.0 136.2
H22 129.7 153.6 171.1
H23 -81.7 257.8 242.3
H24 -313.3 227.9 320.0
H25 -397.1 74.5 295.3
H26 -381.3 188.7 162.6
H27 -287.8 -108.8 166.8
H28 -76.6 -213.2 95.3

94 zJ higher:
atom x y z
C1 135.1 50.5 -396.8
C2 143.6 -53.5 -296.1
O3 143.6 -174.8 -345.7
C4 151.9 -29.8 -162.2
C5 164.1 -135.3 -65.4
O6 164.7 -255.3 -96.4
C7 166.6 -105.7 80.2
C8 40.6 -36.3 126.8
C9 38.9 96.3 169.9
C10 -86.4 150.5 208.9
C11 -199.9 81.6 207.0
C12 -331.5 149.5 251.0
C13 -194.5 -47.5 165.0
C14 -77.4 -112.5 127.2
H15 45.6 36.2 -461.4
H16 222.7 41.3 -464.8
H17 132.2 152.1 -354.1
H18 147.9 -238.8 -266.3
H19 150.9 74.8 -122.9
H20 253.2 -33.3 96.4
H21 185.6 -193.2 138.5
H22 128.8 153.8 168.5
H23 -83.6 257.8 241.3
H24 -306.5 227.4 315.4
H25 -398.8 73.8 292.5
H26 -382.9 187.5 161.3
H27 -289.7 -105.9 166.7
H28 -76.8 -215.4 94.3

COOC[N+](=O)[O-]

Relaxed:
atom x y z
C1 -57.8 171.7 -82.8
O2 43.0 72.1 -87.8
O3 78.2 46.8 51.7
C4 94.9 -88.4 59.4
N5 -37.4 -163.6 59.8
O6 -26.7 -284.6 48.6
O7 -140.5 -101.1 72.9
H8 -145.1 135.0 -29.6
H9 -81.3 190.6 -187.3
H10 -19.5 262.4 -36.4
H11 141.6 -110.5 155.0
H12 150.9 -130.2 -23.7

128 zJ higher:
atom x y z
C1 -55.7 171.6 -87.6
O2 42.0 68.3 -89.6
O3 83.3 49.3 54.7
C4 100.6 -96.0 54.8
N5 -39.7 -164.3 49.8
O6 -23.7 -286.1 49.0
O7 -138.7 -103.9 69.7
H8 -145.1 134.0 -28.9
H9 -81.1 193.6 -190.2
H10 -15.8 267.6 -39.5
H11 141.3 -111.7 153.8
H12 147.0 -125.0 -24.4

N/C=C\OP(=O)(O)O

Relaxed:
atom x y z
N1 -168.2 2.2 45.4
C2 -126.7 -112.6 -25.6
C3 -6.7 -135.4 -79.4
O4 102.7 -51.5 -82.6
P5 115.5 81.6 3.1
O6 35.0 192.7 -46.9
O7 270.7 103.2 0.2
O8 88.6 38.0 151.3
H9 -266.4 -0.5 66.9
H10 -145.3 89.2 -1.7
H11 -197.2 -194.3 -31.1
H12 14.0 -228.6 -129.1
H13 291.7 190.8 -33.2
H14 -7.6 25.2 162.9

46 zJ higher:
atom x y z
N1 -169.3 3.4 47.7
C2 -125.6 -111.1 -26.4
C3 -6.1 -137.0 -79.7
O4 103.7 -50.8 -82.0
P5 119.6 78.2 2.1
O6 36.4 194.5 -48.9
O7 270.9 107.8 -0.3
O8 91.6 39.9 153.4
H9 -266.7 2.5 68.6
H10 -148.6 89.2 -0.1
H11 -196.5 -192.9 -32.3
H12 15.4 -225.2 -126.2
H13 289.7 192.3 -36.3
H14 -6.0 24.9 166.4

O=CCOCOCCC(=O)O

Relaxed:
atom x y z
O1 201.9 121.8 182.0
C2 250.2 11.9 189.3
C3 266.0 -85.3 74.8
O4 211.4 -43.6 -46.9
C5 81.9 -93.2 -69.9
O6 -13.0 -45.2 19.7
C7 -50.7 90.7 -2.3
C8 -201.5 97.6 -1.9
C9 -260.7 27.1 -120.6
O10 -201.3 -4.0 -220.6
O11 -392.4 3.3 -104.3
H12 291.3 -26.2 284.7
H13 373.6 -99.8 61.2
H14 224.6 -181.6 107.4
H15 80.9 -201.8 -57.9
H16 57.2 -64.9 -172.0
H17 -11.2 125.1 -97.9
H18 -8.4 152.6 76.5
H19 -235.3 201.4 -4.8
H20 -242.0 53.6 89.2
H21 -422.4 -39.4 -185.5

1468 zJ higher:
atom x y z
O1 196.1 108.1 172.1
C2 266.6 28.7 210.4
C3 266.4 -74.3 84.9
O4 202.9 -38.7 -46.9
C5 72.3 -92.6 -63.6
O6 -2.8 -48.2 26.7
C7 -58.1 80.7 13.7
C8 -197.5 98.4 -8.4
C9 -268.6 32.7 -108.5
O10 -184.3 -12.6 -234.8
O11 -385.2 7.5 -101.9
H12 296.5 -25.7 291.3
H13 383.7 -90.3 59.5
H14 230.4 -173.6 97.5
H15 67.7 -200.4 -55.3
H16 53.0 -59.7 -151.0
H17 -5.3 135.0 -93.3
H18 -1.5 135.3 69.6
H19 -233.9 187.8 8.3
H20 -242.7 74.5 98.6
H21 -428.8 -45.1 -187.0

CC(=N)OC[C@H]1CO1

Relaxed:
atom x y z
C1 -168.4 -136.8 -182.5
C2 -113.4 -84.9 -53.3
N3 -176.7 -47.5 50.3
O4 21.1 -81.3 -58.2
C5 87.8 -35.1 59.7
C6 87.6 114.0 69.0
C7 202.1 182.7 128.3
O8 183.5 181.2 -13.2
H9 -139.4 -70.3 -263.6
H10 -126.4 -234.9 -203.5
H11 -276.7 -143.7 -178.3
H12 -276.3 -58.7 35.6
H13 190.1 -70.7 49.6
H14 40.4 -78.6 147.5
H15 -9.6 161.4 72.8
H16 187.7 278.8 175.8
H17 286.3 124.3 163.7

1057 zJ higher:
atom x y z
C1 -169.8 -137.3 -182.6
C2 -110.0 -90.1 -45.7
N3 -191.1 -62.4 47.7
O4 27.0 -80.6 -54.9
C5 101.3 -41.5 62.6
C6 87.4 117.2 84.1
C7 202.7 177.4 115.5
O8 192.6 188.7 -15.8
H9 -151.4 -73.0 -263.2
H10 -124.2 -238.1 -195.9
H11 -288.5 -147.1 -184.0
H12 -263.6 -73.3 34.7
H13 185.1 -62.8 55.6
H14 43.1 -63.6 154.1
H15 -20.2 163.8 71.1
H16 202.4 284.2 170.9
H17 297.3 128.7 160.4